Geometry and vibrations, computed (gas phase, Å, at the energy minimum):

CS(=O)(=O)[C@H]1CNC[C@@H]2CCCCS[C@@H]21, C10H19NO2S2

Harmonic vibrations (cm^-1): 37, 74, 83, 151, 155, 188, 195, 221, 233, 244, 261, 282, 317, 341, 348, 373, 415, 452, 479, 485, 496, 532, 552, 669, 688, 691, 729, 780, 806, 827, 849, 882, 902, 932, 951, 978, 987, 991, 1004, 1012, 1051, 1074, 1090, 1114, 1133, 1136, 1159, 1175, 1195, 1202, 1215, 1250, 1264, 1282, 1291, 1298, 1306, 1334, 1339, 1349, 1354, 1362, 1366, 1381, 1385, 1398, 1403, 1429, 1452, 1466, 1474, 1482, 1484, 1494, 1500, 1501, 1514, 2951, 2953, 3022, 3024, 3027, 3036, 3042, 3053, 3062, 3066, 3073, 3075, 3077, 3082, 3103, 3107, 3168, 3186, 3538
Zero-point energy: 771 kJ/mol
Entropy at 298.15 K (vibrations below 60 cm^-1 counted as 60): 500.3 J/(mol K)
Rotational constants (GHz): 0.798, 0.358, 0.329

34
CS(=O)(=O)[C@H]1CNC[C@@H]2CCCCS[C@@H]21
H -1.8981 -0.6640 3.8417
H 2.6621 0.7884 -1.9419
N 0.7272 -0.6933 -2.3743
C 0.3276 -1.5711 -1.2795
S 1.1441 2.4210 -1.1778
H -2.2965 -1.8109 2.5740
C -0.2280 1.2575 -1.2627
H 2.8203 1.0889 -0.1805
C -0.4386 0.4395 0.0173
H -1.2482 0.0469 -2.6772
C 2.6746 1.5386 -1.1575
H 1.4533 -0.5155 0.1822
S -2.2232 0.0890 0.1826
H 0.0573 1.0185 -3.3787
H 0.7709 -1.2172 -3.2375
C 0.0632 -1.7933 1.1890
H -0.7035 -1.9371 -1.4009
O 1.0998 3.1597 -2.4092
H -3.4219 0.3119 2.1804
H 0.9898 -2.4370 -1.2603
H -1.9080 1.2030 2.2589
O 1.0199 3.1111 0.0770
H 3.4284 2.3019 -1.3399
H 0.9065 -2.4784 1.2991
C -0.2190 0.4048 -2.5232
H 0.3227 -0.2426 2.6935
C -0.2549 -1.1607 2.5497
C -1.7426 -0.8930 2.7840
H -0.7903 -2.4034 0.8820
C 0.4151 -0.8336 0.0506
C -2.3523 0.2454 1.9817
H 0.0754 -1.8466 3.3307
H -0.1958 1.0818 0.8645
H -1.0372 1.9897 -1.3379

CS(=O)(=O)[C@H]1CNCN1, C4H10N2O2S

Harmonic vibrations (cm^-1): 75, 94, 172, 191, 232, 284, 296, 343, 394, 508, 523, 631, 702, 754, 792, 810, 879, 919, 932, 967, 972, 992, 1027, 1083, 1110, 1116, 1181, 1205, 1251, 1314, 1339, 1344, 1349, 1369, 1380, 1454, 1457, 1469, 1478, 1502, 1520, 3064, 3082, 3088, 3099, 3149, 3151, 3168, 3187, 3505, 3531
Zero-point energy: 415 kJ/mol
Entropy at 298.15 K (vibrations below 60 cm^-1 counted as 60): 389.8 J/(mol K)
Rotational constants (GHz): 2.740, 1.106, 0.996

19
CS(=O)(=O)[C@H]1CNCN1
H 1.7843 -0.0875 1.9737
O 0.2007 -2.0076 0.6972
H -0.2876 1.9635 0.5902
H -2.4251 1.3157 1.1280
H -1.0810 -1.1703 -1.4311
H 2.8526 -1.4356 1.4709
H -2.2704 1.4564 -1.1742
H 2.9715 0.1398 0.6413
H 0.9380 0.9750 -0.9859
C 2.3045 -0.5549 1.1442
S 1.1067 -1.1458 -0.0078
C 0.2112 0.3302 -0.4951
N -0.3829 0.9600 0.6746
N -2.1614 0.5151 -0.8155
H -0.8343 0.2545 -2.4444
C -0.9749 -0.0867 -1.4237
C -1.8098 0.5962 0.5956
H -1.9274 -0.3898 1.0399
O 1.7852 -1.6282 -1.1779

CS(=O)(=O)[C@H]1CNCS1, C4H9NO2S2

Harmonic vibrations (cm^-1): 68, 108, 161, 189, 219, 254, 285, 347, 375, 489, 493, 521, 608, 674, 720, 757, 813, 882, 920, 951, 968, 977, 990, 1081, 1147, 1163, 1171, 1186, 1257, 1282, 1335, 1346, 1359, 1376, 1461, 1464, 1488, 1506, 1520, 3060, 3063, 3083, 3092, 3123, 3158, 3166, 3178, 3510
Zero-point energy: 373 kJ/mol
Entropy at 298.15 K (vibrations below 60 cm^-1 counted as 60): 398.0 J/(mol K)
Rotational constants (GHz): 2.175, 1.010, 0.866

18
CS(=O)(=O)[C@H]1CNCS1
N -1.0036 0.0356 -1.7157
C 0.8194 -0.0892 -0.1127
H -0.4599 1.7619 -2.7663
H -0.9513 -1.3949 -0.1951
S 1.3664 1.2001 -1.2461
H -0.4328 -0.2436 3.4022
H 0.9099 -1.1477 2.6576
S 0.1569 0.6831 1.3712
C -0.0345 0.8262 -2.4187
H 0.2290 -1.6274 -1.4915
H 1.6598 -0.7057 0.2049
C -0.2689 -0.8822 -0.8701
O 1.1563 1.5395 1.9321
H -1.5503 0.6408 -1.1124
H 0.3813 0.2690 -3.2544
H -0.7755 -1.3855 2.0784
O -1.1476 1.1998 1.0562
C -0.0546 -0.6800 2.4805

CS(=O)(=O)[C@H]1CNc2c(ncn2CCCc2ncccn2)C1, C14H19N5O2S

Harmonic vibrations (cm^-1): 25, 28, 41, 44, 69, 72, 86, 132, 145, 164, 181, 210, 214, 244, 278, 281, 306, 327, 349, 361, 390, 404, 425, 449, 487, 506, 517, 534, 560, 593, 622, 646, 659, 690, 723, 752, 774, 777, 798, 813, 819, 825, 868, 885, 890, 916, 936, 969, 982, 988, 1007, 1011, 1017, 1045, 1063, 1083, 1093, 1097, 1118, 1123, 1131, 1173, 1174, 1178, 1203, 1210, 1217, 1241, 1269, 1277, 1291, 1299, 1302, 1325, 1348, 1352, 1367, 1370, 1381, 1388, 1392, 1406, 1411, 1461, 1465, 1466, 1472, 1474, 1489, 1495, 1498, 1500, 1517, 1528, 1578, 1614, 1627, 1663, 3006, 3038, 3045, 3059, 3063, 3065, 3066, 3088, 3095, 3111, 3117, 3124, 3167, 3178, 3180, 3182, 3225, 3246, 3416
Zero-point energy: 882 kJ/mol
Entropy at 298.15 K (vibrations below 60 cm^-1 counted as 60): 608.3 J/(mol K)
Rotational constants (GHz): 0.444, 0.146, 0.117

41
CS(=O)(=O)[C@H]1CNc2c(ncn2CCCc2ncccn2)C1
H 1.9917 -0.5283 1.4199
H 2.5664 -3.0102 1.6486
C -1.2316 1.2924 -0.4378
H -1.2901 0.1589 3.7703
C -0.8727 2.1752 -1.6398
C 2.4449 -0.7933 -1.8834
H -1.5007 3.4700 -4.2864
H 3.4765 -1.0241 0.6245
C 0.5276 -2.8522 0.9774
O -3.2966 2.1028 -2.6395
H -1.0710 0.8105 -3.3055
H -0.1720 2.9447 -1.3078
S -2.3513 3.0504 -2.1193
H -2.7002 4.6657 -3.7260
C -0.0826 -2.8735 4.5590
C 0.7345 0.4438 -2.1825
H -1.7500 1.8838 0.3136
H -1.0302 4.7395 -3.1026
H -0.0389 -2.3198 0.2132
N 0.2970 -3.2702 3.3458
C -0.8473 -0.8249 3.6847
H 0.0959 -3.5688 5.3690
N 1.9015 -0.5905 -0.6388
C 2.3930 -1.1386 0.6106
C 0.7997 0.2025 -0.8387
N -0.0068 0.7516 0.1546
H -0.2284 0.1016 0.9061
C -0.6757 -1.6398 4.7892
H 0.3249 -3.9169 0.8795
N -0.4764 -1.2036 2.4581
H 3.3276 -1.3956 -2.0193
O -2.7302 3.9044 -1.0285
H -1.9016 0.4986 -0.7867
N 1.7781 -0.1816 -2.8302
H 2.3698 -3.1569 -0.0915
C -0.2766 1.3560 -2.7914
C 2.0280 -2.6091 0.7876
C 0.0744 -2.4173 2.3385
H -0.9823 -1.3313 5.7763
C -1.8233 4.0839 -3.4512
H 0.2049 2.0101 -3.5196

CS(=O)(=O)[C@H]1CNc2c[nH]nc2C1, C7H11N3O2S

Harmonic vibrations (cm^-1): 58, 64, 136, 208, 225, 235, 248, 310, 313, 351, 365, 434, 439, 470, 500, 509, 610, 627, 643, 652, 692, 736, 759, 785, 881, 898, 940, 958, 980, 987, 1025, 1063, 1072, 1138, 1158, 1193, 1197, 1232, 1252, 1278, 1320, 1337, 1348, 1354, 1364, 1380, 1409, 1454, 1468, 1481, 1490, 1494, 1507, 1556, 1643, 2978, 3051, 3062, 3070, 3100, 3124, 3165, 3186, 3271, 3584, 3696
Zero-point energy: 506 kJ/mol
Entropy at 298.15 K (vibrations below 60 cm^-1 counted as 60): 438.9 J/(mol K)
Rotational constants (GHz): 1.510, 0.532, 0.493

24
CS(=O)(=O)[C@H]1CNc2c[nH]nc2C1
H 0.9744 2.2921 0.6588
C 0.2906 -0.0143 -1.4406
C -0.2380 0.0809 -2.7098
H 2.5657 0.0844 0.0757
N -0.8998 1.2685 -2.7377
O -0.9690 0.1054 3.1551
H 1.4452 0.5597 2.1625
O 0.2609 -1.9681 2.5522
H -2.3850 -1.6984 1.5629
H 2.1272 -1.4252 0.9063
C 0.2371 1.4885 0.6303
H -0.2091 -0.5773 -3.5591
H -0.6308 1.8397 1.1884
C 0.8431 0.2498 1.3053
C -0.1126 1.1654 -0.7849
H 1.5534 -1.5975 -1.4059
H -2.0835 -0.2236 0.6037
N -0.8402 1.9430 -1.5827
H -1.3950 1.6710 -3.5097
N 0.9812 -1.0444 -0.7878
C -1.6472 -1.1406 0.9901
C 1.7318 -0.5662 0.3699
H -1.2158 -1.7453 0.1991
S -0.3844 -0.7474 2.1581

CS(=O)(=O)[C@H]1CO[C@@H](N)[C@@H]1C=O, C6H11NO4S

Harmonic vibrations (cm^-1): 46, 62, 95, 140, 153, 189, 213, 221, 247, 295, 326, 373, 385, 429, 502, 530, 539, 605, 662, 732, 778, 816, 829, 893, 936, 962, 970, 974, 1002, 1047, 1064, 1096, 1106, 1140, 1178, 1213, 1238, 1244, 1271, 1300, 1344, 1356, 1364, 1372, 1402, 1417, 1441, 1459, 1461, 1524, 1675, 1778, 2951, 3040, 3059, 3063, 3091, 3101, 3152, 3169, 3177, 3500, 3607
Zero-point energy: 480 kJ/mol
Entropy at 298.15 K (vibrations below 60 cm^-1 counted as 60): 455.6 J/(mol K)
Rotational constants (GHz): 1.123, 0.748, 0.595

23
CS(=O)(=O)[C@H]1CO[C@@H](N)[C@@H]1C=O
O -1.3316 -1.7913 0.3364
H 2.1042 -2.2355 0.8907
H 1.6100 -0.2169 -0.6883
C 0.5298 -0.1948 -0.5489
O 0.3480 -2.6880 -1.2558
H 0.8006 -3.3136 1.4680
H -1.1000 -0.3473 -1.9996
O -0.5626 1.6127 -1.5726
H -2.9393 1.6645 -0.4402
C -0.2116 0.2644 -1.8239
H -2.3160 0.2233 0.0800
N -2.2372 1.2316 0.1424
C 1.3219 1.6695 0.9545
H 1.0638 2.5927 1.5007
C 1.0680 -2.2910 1.2118
S 0.0256 -1.8475 -0.1407
C -0.9290 1.6989 -0.1947
H 0.8776 -1.6300 2.0525
H -0.2978 0.4025 1.4063
O 2.4732 1.3639 0.7707
C 0.1390 0.8425 0.5061
H 0.4187 0.2318 -2.7058
H -0.8555 2.7576 0.0504